Conformers, computed (gas phase, atoms numbered as in the SMILES, hydrogens last, from a machine-learned potential, ±0.1 kcal/mol):

**CS[C@H]1CCC[C@@H]1N[N+](=O)[O-]**

conformer	shape	relative energy (kcal/mol)
1	C1-S2-C3-C4 -67°; C6-C7-N8-N9 85°; C7-N8-N9-O10 158°	0.00
2	C1-S2-C3-C4 75°; C6-C7-N8-N9 83°; C7-N8-N9-O10 158°	0.41
3	C1-S2-C3-C4 -61°; C6-C7-N8-N9 156°; C7-N8-N9-O10 -31°	1.16
4	C1-S2-C3-C4 78°; C6-C7-N8-N9 -173°; C7-N8-N9-O10 -28°	1.63

**COC(=O)c1cccc(NCc2cccc(P(C)C)c2)c1**

conformer	shape	relative energy (kcal/mol)
1	C1-O2-C3-O4 0°; O2-C3-C5-C6 -3°; C8-C9-N10-C11 -20°; C9-N10-C11-C12 -58°; N10-C11-C12-C13 167°	0.00
2	C1-O2-C3-O4 0°; O2-C3-C5-C6 178°; C8-C9-N10-C11 -22°; C9-N10-C11-C12 -58°; N10-C11-C12-C13 169°	0.32
3	C1-O2-C3-O4 -1°; O2-C3-C5-C6 1°; C8-C9-N10-C11 19°; C9-N10-C11-C12 -80°; N10-C11-C12-C13 -30°	0.79
4	C1-O2-C3-O4 0°; O2-C3-C5-C6 0°; C8-C9-N10-C11 -19°; C9-N10-C11-C12 -173°; N10-C11-C12-C13 -71°	1.27
5	C1-O2-C3-O4 0°; O2-C3-C5-C6 180°; C8-C9-N10-C11 164°; C9-N10-C11-C12 -173°; N10-C11-C12-C13 104°	1.29

**C=C[C@H]1CC[C@]2(N(C(C)=O)C(=O)OC)C[C@H](O)CC[C@@H]2[C@H]1C(F)F**

conformer	shape	relative energy (kcal/mol)
1	C1-C2-C3-C4 1°; C5-C6-N7-C8 -177°; C6-N7-C8-C9 176°; C6-N7-C11-O12 -46°; N7-C11-O13-C14 175°	0.00
2	C1-C2-C3-C4 -28°; C5-C6-N7-C8 -61°; C6-N7-C8-C9 174°; C6-N7-C11-O12 -56°; N7-C11-O13-C14 175°	0.99
3	C1-C2-C3-C4 112°; C5-C6-N7-C8 74°; C6-N7-C8-C9 -177°; C6-N7-C11-O12 -120°; N7-C11-O13-C14 -175°	1.69
4	C1-C2-C3-C4 115°; C5-C6-N7-C8 -93°; C6-N7-C8-C9 -136°; C6-N7-C11-O12 12°; N7-C11-O13-C14 -178°	1.73
5	C1-C2-C3-C4 -6°; C5-C6-N7-C8 -99°; C6-N7-C8-C9 -142°; C6-N7-C11-O12 -171°; N7-C11-O13-C14 -178°	3.45

**C=C[C@H]1CC[C@]2(N(C(C)=O)C(=O)OC)C[C@H](O)CC[C@@H]2[C@@H]1C(F)F**

conformer	shape	relative energy (kcal/mol)
1	C1-C2-C3-C4 110°; C5-C6-N7-C8 178°; C6-N7-C8-C9 172°; C6-N7-C11-O12 -50°; N7-C11-O13-C14 176°; C2 on C3 equatorial; N7 on C6 axial; C15 on C6 equatorial; C19 on C20 axial; C22 on C21 equatorial; C5 on C6 axial; N7 on C6 equatorial; O17 on C16 axial; C21 on C20 equatorial	0.00
2	C1-C2-C3-C4 -12°; C5-C6-N7-C8 179°; C6-N7-C8-C9 171°; C6-N7-C11-O12 -51°; N7-C11-O13-C14 176°; C2 on C3 equatorial; N7 on C6 axial; C15 on C6 equatorial; C19 on C20 axial; C22 on C21 equatorial; C5 on C6 axial; N7 on C6 equatorial; O17 on C16 axial; C21 on C20 equatorial	0.38
3	C1-C2-C3-C4 120°; C5-C6-N7-C8 180°; C6-N7-C8-C9 179°; C6-N7-C11-O12 128°; N7-C11-O13-C14 175°	3.75
4	C1-C2-C3-C4 119°; C5-C6-N7-C8 -50°; C6-N7-C8-C9 -178°; C6-N7-C11-O12 -131°; N7-C11-O13-C14 -173°	3.94
5	C1-C2-C3-C4 -8°; C5-C6-N7-C8 -27°; C6-N7-C8-C9 -84°; C6-N7-C11-O12 -6°; N7-C11-O13-C14 179°; C2 on C3 equatorial; N7 on C6 axial; C15 on C6 equatorial; C19 on C20 axial; C22 on C21 equatorial; C5 on C6 axial; N7 on C6 equatorial; O17 on C16 axial; C21 on C20 equatorial	5.34

**C=C[C@H]1CC[C@]2(N(C(C)=O)C(=O)OC)C[C@@H](O)CC[C@H]2[C@H]1C(F)F**

conformer	shape	relative energy (kcal/mol)
1	C1-C2-C3-C4 127°; C5-C6-N7-C8 158°; C6-N7-C8-C9 177°; C6-N7-C11-O12 -57°; N7-C11-O13-C14 176°; C2 on C3 equatorial; N7 on C6 axial; C15 on C6 equatorial; C19 on C20 equatorial; C22 on C21 axial; C5 on C6 equatorial; N7 on C6 axial; O17 on C16 axial; C21 on C20 equatorial; hydrogen bond O17-H···O10 1.83 Å	0.00
2	C1-C2-C3-C4 1°; C5-C6-N7-C8 -175°; C6-N7-C8-C9 174°; C6-N7-C11-O12 -50°; N7-C11-O13-C14 175°	0.90
3	C1-C2-C3-C4 1°; C5-C6-N7-C8 -176°; C6-N7-C8-C9 174°; C6-N7-C11-O12 -50°; N7-C11-O13-C14 175°	1.38
4	C1-C2-C3-C4 120°; C5-C6-N7-C8 -51°; C6-N7-C8-C9 171°; C6-N7-C11-O12 -149°; N7-C11-O13-C14 -176°	4.32
5	C1-C2-C3-C4 -7°; C5-C6-N7-C8 102°; C6-N7-C8-C9 119°; C6-N7-C11-O12 180°; N7-C11-O13-C14 -180°; C2 on C3 equatorial; N7 on C6 axial; C15 on C6 equatorial; C19 on C20 equatorial; C22 on C21 axial; C5 on C6 equatorial; N7 on C6 axial; O17 on C16 axial; C21 on C20 equatorial	4.42

**C=C[C@H]1CC[C@]2(N(C(C)=O)C(=O)OC)C[C@@H](O)CC[C@H]2[C@@H]1C(F)F**

conformer	shape	relative energy (kcal/mol)
1	C1-C2-C3-C4 115°; C5-C6-N7-C8 -59°; C6-N7-C8-C9 -178°; C6-N7-C11-O12 -102°; N7-C11-O13-C14 -180°	0.00
2	C1-C2-C3-C4 117°; C5-C6-N7-C8 110°; C6-N7-C8-C9 127°; C6-N7-C11-O12 -12°; N7-C11-O13-C14 178°	0.67
3	C1-C2-C3-C4 -112°; C5-C6-N7-C8 -62°; C6-N7-C8-C9 -178°; C6-N7-C11-O12 70°; N7-C11-O13-C14 -176°	1.57
4	C1-C2-C3-C4 -29°; C5-C6-N7-C8 -60°; C6-N7-C8-C9 -177°; C6-N7-C11-O12 -97°; N7-C11-O13-C14 179°	2.33
5	C1-C2-C3-C4 -93°; C5-C6-N7-C8 -72°; C6-N7-C8-C9 -153°; C6-N7-C11-O12 42°; N7-C11-O13-C14 -174°	2.35